Tautomers (calculated, gas phase, 298.15 K, from a machine-learned potential, ±0.018 eV):

tautomer A,tautomer B,ΔH (A to B) (eV),ΔG (A to B) (eV)
CSC(C)OC(C)=O,C=C(O)OC(C)SC,1.137,1.167
NCCC=CS,NCCCC=S,0.105,0.063
NC(O)C(=O)OCC=O,NC(O)=C(O)OCC=O,0.974,1.014
NC(O)C(=O)OCC=O,N=C(O)C(O)OCC=O,0.451,0.471
NC(O)C(=O)OCC=O,NC(O)C(=O)OC=CO,0.321,0.355
NC(O)C(=O)OCC=O,NC(O)=C(O)OC=CO,1.338,1.342
O=CNC(=S)NCCO,O=CNC(S)=NCCO,0.561,0.552
O=CNC(=S)NCCO,O=CN=C(S)NCCO,0.598,0.569
O=CNC(=S)NCCO,OC=NC(=S)NCCO,0.449,0.472
O=CNC(=S)NCCO,OC=NC(S)=NCCO,1.007,0.980